## Conformers (computed, gas phase, atoms numbered as in the SMILES, hydrogens last, ±0.4 kJ/mol)

### C=Cc1nc(NC(C)=O)c[nH]1

conformer: shape | energy above the lowest (kJ/mol)
1: C1-C2-C3-N4 180°; N4-C5-N6-C7 -180°; C5-N6-C7-C8 179° | 0.0
2: C1-C2-C3-N4 0°; N4-C5-N6-C7 180°; C5-N6-C7-C8 -179° | 0.2
3: C1-C2-C3-N4 0°; N4-C5-N6-C7 -179°; C5-N6-C7-C8 -1° | 18.5
4: C1-C2-C3-N4 179°; N4-C5-N6-C7 -180°; C5-N6-C7-C8 -1° | 18.9
5: C1-C2-C3-N4 0°; N4-C5-N6-C7 0°; C5-N6-C7-C8 0° | 22.8

### C=Cc1nc(OC(C)=O)c[nH]1

1: C1-C2-C3-N4 179°; N4-C5-O6-C7 178°; C5-O6-C7-C8 179° | 0.0
2: C1-C2-C3-N4 -1°; N4-C5-O6-C7 179°; C5-O6-C7-C8 179° | 0.1
3: C1-C2-C3-N4 179°; N4-C5-O6-C7 -82°; C5-O6-C7-C8 173° | 7.4
4: C1-C2-C3-N4 1°; N4-C5-O6-C7 -84°; C5-O6-C7-C8 174° | 7.5
5: C1-C2-C3-N4 -179°; N4-C5-O6-C7 65°; C5-O6-C7-C8 8° | 17.3

### CC(=O)Nc1c[nH]c(C(C)=O)n1

1: C1-C2-N4-C5 -179°; C2-N4-C5-C6 0°; N7-C8-C9-C10 180° | 0.0
2: C1-C2-N4-C5 1°; C2-N4-C5-C6 0°; N7-C8-C9-C10 -180° | 20.0
3: C1-C2-N4-C5 -1°; C2-N4-C5-C6 -179°; N7-C8-C9-C10 180° | 23.8
4: C1-C2-N4-C5 -179°; C2-N4-C5-C6 0°; N7-C8-C9-C10 0° | 29.5

### CC(=O)Nc1c[nH]c(C(N)=O)n1

1: C1-C2-N4-C5 178°; C2-N4-C5-C6 1°; N7-C8-C9-N10 -180°; C8-C9-N10-H19 -180° | 0.0
2: C1-C2-N4-C5 0°; C2-N4-C5-C6 0°; N7-C8-C9-N10 180°; C8-C9-N10-H19 0° | 18.8
3: C1-C2-N4-C5 -1°; C2-N4-C5-C6 -179°; N7-C8-C9-N10 180°; C8-C9-N10-H19 1° | 23.6

### CC(=O)Nc1c[nH]c(Cc2ccccc2)n1

1: C1-C2-N4-C5 -177°; C2-N4-C5-C6 -1°; N7-C8-C9-C10 -12°; C8-C9-C10-C11 94° | 0.0
2: C1-C2-N4-C5 -179°; C2-N4-C5-C6 0°; N7-C8-C9-C10 26°; C8-C9-C10-C11 -94° | 0.0
3: C1-C2-N4-C5 178°; C2-N4-C5-C6 1°; N7-C8-C9-C10 -5°; C8-C9-C10-C11 94° | 0.1
4: C1-C2-N4-C5 178°; C2-N4-C5-C6 1°; N7-C8-C9-C10 30°; C8-C9-C10-C11 -104° | 0.2
5: C1-C2-N4-C5 179°; C2-N4-C5-C6 1°; N7-C8-C9-C10 -25°; C8-C9-C10-C11 -68° | 0.2

### CC(=O)Nc1c[nH]c(Cl)n1

1: C1-C2-N4-C5 -179°; C2-N4-C5-C6 0° | 0.0
2: C1-C2-N4-C5 -1°; C2-N4-C5-C6 0° | 20.0
3: C1-C2-N4-C5 -1°; C2-N4-C5-C6 -179° | 24.8